Reaction enthalpies from bond strengths (calculated, gas phase, 298.15 K, bond dissociation enthalpies in kJ/mol, ±2 kJ/mol)

C#Cc1cocc1F + ClCl (chlorine) -> C#Cc1c(F)coc1Cl + Cl (hydrogen chloride)
Broken: C-H in C#Cc1cocc1F 504.7, Cl-Cl in ClCl (chlorine) 242.0
Formed: C-Cl in C#Cc1c(F)coc1Cl 424.9, H-Cl in Cl (hydrogen chloride) 431.1
ΔH = 746.7 - 856.0 = -109.3 kJ/mol